**Calculated conformers (isolated molecules, atoms numbered as in the SMILES, hydrogens last, ±0.4 kJ/mol)**

**C[Si](C)(C)/C=C\[C@H](C=O)CCl**

{"conformer": "1", "shape": "C1-Si2-C5-C6 -63°; C5-C6-C7-C8 -105°; C6-C7-C8-O9 -117°; C6-C7-C10-Cl11 -66°", "delta_e_kj_per_mol": 0.0}
{"conformer": "2", "shape": "C1-Si2-C5-C6 63°; C5-C6-C7-C8 -119°; C6-C7-C8-O9 -95°; C6-C7-C10-Cl11 -171°", "delta_e_kj_per_mol": 1.8}
{"conformer": "3", "shape": "C1-Si2-C5-C6 68°; C5-C6-C7-C8 -139°; C6-C7-C8-O9 -11°; C6-C7-C10-Cl11 -175°", "delta_e_kj_per_mol": 6.1}
{"conformer": "4", "shape": "C1-Si2-C5-C6 -63°; C5-C6-C7-C8 -111°; C6-C7-C8-O9 132°; C6-C7-C10-Cl11 63°", "delta_e_kj_per_mol": 6.3}
{"conformer": "5", "shape": "C1-Si2-C5-C6 164°; C5-C6-C7-C8 41°; C6-C7-C8-O9 -129°; C6-C7-C10-Cl11 -63°", "delta_e_kj_per_mol": 9.8}

**C=C(C)COC(=N)COC(C)=O**

{"conformer": "1", "shape": "C1-C2-C4-O5 -125°; C2-C4-O5-C6 -177°; C4-O5-C6-N7 0°; O5-C6-C8-O9 -180°; C6-C8-O9-C10 179°", "delta_e_kj_per_mol": 0.0}
{"conformer": "2", "shape": "C1-C2-C4-O5 123°; C2-C4-O5-C6 176°; C4-O5-C6-N7 0°; O5-C6-C8-O9 175°; C6-C8-O9-C10 -89°", "delta_e_kj_per_mol": 0.4}
{"conformer": "3", "shape": "C1-C2-C4-O5 -2°; C2-C4-O5-C6 179°; C4-O5-C6-N7 0°; O5-C6-C8-O9 179°; C6-C8-O9-C10 178°", "delta_e_kj_per_mol": 0.8}
{"conformer": "4", "shape": "C1-C2-C4-O5 -125°; C2-C4-O5-C6 -177°; C4-O5-C6-N7 0°; O5-C6-C8-O9 175°; C6-C8-O9-C10 -90°", "delta_e_kj_per_mol": 0.9}
{"conformer": "5", "shape": "C1-C2-C4-O5 -2°; C2-C4-O5-C6 178°; C4-O5-C6-N7 0°; O5-C6-C8-O9 -176°; C6-C8-O9-C10 88°", "delta_e_kj_per_mol": 1.8}

**Br[C@H](CCCc1ccccc1)c1cccs1**

{"conformer": "1", "shape": "Br1-C2-C3-C4 174°; C2-C3-C4-C5 176°; C3-C4-C5-C6 -62°; C4-C5-C6-C7 -70°; Br1-C2-C12-C13 -104°", "delta_e_kj_per_mol": 0.0}
{"conformer": "2", "shape": "Br1-C2-C3-C4 176°; C2-C3-C4-C5 -71°; C3-C4-C5-C6 80°; C4-C5-C6-C7 68°; Br1-C2-C12-C13 -108°", "delta_e_kj_per_mol": 0.0}
{"conformer": "3", "shape": "Br1-C2-C3-C4 176°; C2-C3-C4-C5 -76°; C3-C4-C5-C6 73°; C4-C5-C6-C7 66°; Br1-C2-C12-C13 -103°", "delta_e_kj_per_mol": 0.1}
{"conformer": "4", "shape": "Br1-C2-C3-C4 171°; C2-C3-C4-C5 170°; C3-C4-C5-C6 -63°; C4-C5-C6-C7 110°; Br1-C2-C12-C13 91°", "delta_e_kj_per_mol": 1.2}
{"conformer": "5", "shape": "Br1-C2-C3-C4 174°; C2-C3-C4-C5 -180°; C3-C4-C5-C6 64°; C4-C5-C6-C7 -105°; Br1-C2-C12-C13 -108°", "delta_e_kj_per_mol": 1.5}

**C=C[C@H](OC/C=C/O)C1CCC1**

{"conformer": "1", "shape": "C1-C2-C3-O4 -126°; C2-C3-O4-C5 69°; C3-O4-C5-C6 70°; O4-C5-C6-C7 -116°; C6-C7-O8-H21 0°", "delta_e_kj_per_mol": 0.0}
{"conformer": "2", "shape": "C1-C2-C3-O4 13°; C2-C3-O4-C5 81°; C3-O4-C5-C6 -176°; O4-C5-C6-C7 117°; C6-C7-O8-H21 1°", "delta_e_kj_per_mol": 4.3}
{"conformer": "3", "shape": "C1-C2-C3-O4 -123°; C2-C3-O4-C5 75°; C3-O4-C5-C6 -173°; O4-C5-C6-C7 -112°; C6-C7-O8-H21 0°", "delta_e_kj_per_mol": 4.4}
{"conformer": "4", "shape": "C1-C2-C3-O4 -126°; C2-C3-O4-C5 69°; C3-O4-C5-C6 180°; O4-C5-C6-C7 -1°; C6-C7-O8-H21 0°", "delta_e_kj_per_mol": 6.9}

**C=C[C@H](OC/C=C\O)C1CCC1**

{"conformer": "1", "shape": "C1-C2-C3-O4 -126°; C2-C3-O4-C5 69°; C3-O4-C5-C6 173°; O4-C5-C6-C7 -17°; C6-C7-O8-H21 5°; hydrogen bond O8-H···O4 1.83 Å", "delta_e_kj_per_mol": 0.0}
{"conformer": "2", "shape": "C1-C2-C3-O4 -124°; C2-C3-O4-C5 71°; C3-O4-C5-C6 176°; O4-C5-C6-C7 -1°; C6-C7-O8-H21 0°; hydrogen bond O8-H···O4 1.82 Å", "delta_e_kj_per_mol": 1.8}
{"conformer": "3", "shape": "C1-C2-C3-O4 11°; C2-C3-O4-C5 81°; C3-O4-C5-C6 -169°; O4-C5-C6-C7 9°; C6-C7-O8-H21 -3°; hydrogen bond O8-H···O4 1.83 Å", "delta_e_kj_per_mol": 2.7}
{"conformer": "4", "shape": "C1-C2-C3-O4 -127°; C2-C3-O4-C5 69°; C3-O4-C5-C6 72°; O4-C5-C6-C7 32°; C6-C7-O8-H21 -6°; hydrogen bond O8-H···O4 1.89 Å", "delta_e_kj_per_mol": 3.7}
{"conformer": "5", "shape": "C1-C2-C3-O4 15°; C2-C3-O4-C5 78°; C3-O4-C5-C6 -170°; O4-C5-C6-C7 6°; C6-C7-O8-H21 -2°; hydrogen bond O8-H···O4 1.82 Å", "delta_e_kj_per_mol": 6.1}

**CC#C[C@@H]1CC[C@H](NC(C)=O)CC1**

{"conformer": "1", "shape": "C6-C7-N8-C9 156°; C7-N8-C9-C10 175°; C3 on C4 axial; N8 on C7 equatorial", "delta_e_kj_per_mol": 0.0}
{"conformer": "2", "shape": "C6-C7-N8-C9 159°; C7-N8-C9-C10 179°; C3 on C4 equatorial; N8 on C7 axial", "delta_e_kj_per_mol": 3.9}
{"conformer": "3", "shape": "C6-C7-N8-C9 -64°; C7-N8-C9-C10 -178°; C3 on C4 axial; N8 on C7 equatorial", "delta_e_kj_per_mol": 9.3}
{"conformer": "4", "shape": "C6-C7-N8-C9 151°; C7-N8-C9-C10 -12°; C3 on C4 axial; N8 on C7 equatorial", "delta_e_kj_per_mol": 10.5}
{"conformer": "5", "shape": "C6-C7-N8-C9 153°; C7-N8-C9-C10 -12°; C3 on C4 equatorial; N8 on C7 axial", "delta_e_kj_per_mol": 15.5}